**Computed electron affinities of radicals (gas phase, 298.15 K, machine-learned potential, ±2 kJ/mol)**

radical: anion; electron affinity (kJ/mol)
CCC[CH]S(C)(=O)=O: CCC[CH-]S(C)(=O)=O; 188.6
[CH2]S(=O)(=O)CCCC: [CH2-]S(=O)(=O)CCCC; 214.3
CN=N[CH]C(=O)OC: CN=N[CH-]C(=O)OC; 219.2
C=CCc1cccc(OP([O])(=O)O)c1: C=CCc1cccc(OP(=O)([O-])O)c1; 448.8
C=Cc1ccc(C[O])o1: C=Cc1ccc(C[O-])o1; 217.8
[S]c1nc(Cc2ccccc2)c[nH]1: [S-]c1nc(Cc2ccccc2)c[nH]1; 234.2
SC1=NC(Cc2ccccc2)=C[N]1: Sc1nc(Cc2ccccc2)c[n-]1; 248.3
C=CCCS[CH]C#N: C=CCCS[CH-]C#N; 181.5